**Heats of reaction, computed (gas phase, 298.15 K, ±0.6 to 1.1 kcal/mol)**

reaction	reaction enthalpy (kcal/mol)	ΔG (kcal/mol)	log10 K
O=[N+]([O-])c1cccc(C=CCCl)c1 + Cl (hydrogen chloride) → O=[N+]([O-])c1cccc(CC(Cl)CCl)c1	-14.1	-2.3	1.7
O=[N+]([O-])c1cccc(C=CCCl)c1 + O (water) → O=[N+]([O-])c1cccc(CC(O)CCl)c1	-10.5	1.6	-1.1
O=[N+]([O-])c1cccc(C=CCCl)c1 + Br (hydrogen bromide) → O=[N+]([O-])c1cccc(C(Br)CCCl)c1	-15.3	-3.8	2.8
O=[N+]([O-])c1cccc(C=CCCl)c1 + ClCl (chlorine) → O=[N+]([O-])c1cc(C=CCCl)ccc1Cl + Cl (hydrogen chloride)	-22.1	-21.6	15.9
O=C(O)c1cc(Br)no1 + CN (methylamine) → CNC(=O)c1cc(Br)no1 + O (water)	-11.1	-10.6	7.8
O=C(O)c1cc(Br)no1 + CO (methanol) → COC(=O)c1cc(Br)no1 + O (water)	-5.7	-4.5	3.3
O=C(O)c1cc(Br)no1 + ClCl (chlorine) → O=C(O)c1onc(Br)c1Cl + Cl (hydrogen chloride)	-22.7	-22.2	16.3
O=C(O)c1cc(Br)no1 + C (methane) → Cc1cc(Br)no1 + O=CO (formic acid)	1.2	-1.0	0.7
CCOC1C(CO)NCNC1CCc1ccnnn1 + O[N+](=O)[O-] (nitric acid) → CCOC1C(CO)NCNC1CCc1cc([N+](=O)[O-])nnn1 + O (water)	-24.4	-22.7	16.6
CCOC1C(CO)NCNC1CCc1ccnnn1 + ClCl (chlorine) → CCOC1C(CO)NCNC1CCc1cc(Cl)nnn1 + Cl (hydrogen chloride)	-29.0	-27.8	20.4
CCOC1C(CO)NCNC1CCc1ccnnn1 + C (methane) → CCOC1C(CC)NCNC1CO + Cc1ccnnn1	5.0	0.7	-0.5
CCOC1C(CO)NCNC1CCc1ccnnn1 → CCOC1C(C=O)NCNC1CCc1ccnnn1 + [H][H] (hydrogen)	19.2	9.4	-6.9
C=CC(CC(C=C)C(C)(C)C)C(=O)O + [H][H] (hydrogen) → C=CC(CC(CC)C(C)(C)C)C(=O)O	-26.9	-18.0	13.2
C=CC(CC(C=C)C(C)(C)C)C(=O)O + ClCl (chlorine) → C=CC(CC(Cl)(C=C)C(=O)O)C(C)(C)C + Cl (hydrogen chloride)	-24.6	-22.9	16.8
C=CC(CC(C=C)C(C)(C)C)C(=O)O + O (water) → C=CC(CC(CCO)C(C)(C)C)C(=O)O	-6.5	6.1	-4.5
C=CC(CC(C=C)C(C)(C)C)C(=O)O + Br (hydrogen bromide) → C=CC(CC(C(=O)O)C(C)Br)C(C)(C)C	-19.3	-8.0	5.9
NCN1CCC(CO)CC1=O → C=C1CCN(CN)C(=O)C1 + O (water)	6.8	-4.2	3.1
NCN1CCC(CO)CC1=O + ClCl (chlorine) → NCN1CCC(CO)C(Cl)C1=O + Cl (hydrogen chloride)	-27.5	-26.9	19.7
NCN1CCC(CO)CC1=O → NCN1CCC(C=O)CC1=O + [H][H] (hydrogen)	17.7	9.2	-6.7
NCN1CCC(CO)CC1=O + ClCl (chlorine) → NCN1CC(Cl)C(CO)CC1=O + Cl (hydrogen chloride)	-30.9	-30.2	22.1
CC(=O)C1CCN(N(C)C)C1 + O (water) → CN(C)N1CCC(C(C)(O)O)C1	-8.0	4.6	-3.4
CC(=O)C1CCN(N(C)C)C1 + [H][H] (hydrogen) → CC(O)C1CCN(N(C)C)C1	-14.4	-4.6	3.4
CC(=O)C1CCN(N(C)C)C1 + NO (hydroxylamine) → CC(=NO)C1CCN(N(C)C)C1 + O (water)	-10.4	-8.6	6.3
CC(=O)C1CCN(N(C)C)C1 + C (methane) → CC1CCN(N(C)C)C1 + CC=O (acetaldehyde)	9.7	7.5	-5.5
OC(CCc1ccccc1)Cc1ccccc1 + C (methane) → CCC(O)Cc1ccccc1 + Cc1ccccc1 (toluene)	3.8	0.0	0.0
OC(CCc1ccccc1)Cc1ccccc1 + ClCl (chlorine) → OC(CCc1cccc(Cl)c1)Cc1ccccc1 + Cl (hydrogen chloride)	-29.9	-29.1	21.3
OC(CCc1ccccc1)Cc1ccccc1 + ClCl (chlorine) → OC(Cc1ccccc1)C(Cl)Cc1ccccc1 + Cl (hydrogen chloride)	-31.9	-30.9	22.7
OC(CCc1ccccc1)Cc1ccccc1 → C(=CCc1ccccc1)Cc1ccccc1 + O (water)	12.3	1.1	-0.8
CC(=O)COC(C)=O + CN (methylamine) → CN=C(C)COC(C)=O + O (water)	0.0	0.6	-0.4
CC(=O)COC(C)=O + CO (methanol) → COC(C)(O)COC(C)=O	-11.2	2.8	-2.1
CC(=O)COC(C)=O + O (water) → CC(=O)CO + CC(=O)O (acetic acid)	0.7	-0.7	0.5
CC(=O)COC(C)=O + O (water) → CC(=O)OCC(C)(O)O	-7.6	4.8	-3.5
COC(=O)c1ccc(C(C)(C)C)cn1 + O[N+](=O)[O-] (nitric acid) → COC(=O)c1cc([N+](=O)[O-])c(C(C)(C)C)cn1 + O (water)	-21.7	-20.1	14.8
COC(=O)c1ccc(C(C)(C)C)cn1 + O[N+](=O)[O-] (nitric acid) → COC(=O)c1ncc(C(C)(C)C)cc1[N+](=O)[O-] + O (water)	-23.0	-21.4	15.7
COC(=O)c1ccc(C(C)(C)C)cn1 + C (methane) → CC(C)C (isobutane) + COC(=O)c1ccc(C)cn1	3.1	0.2	-0.1
CCCC(=O)Cc1ccc(C#N)cc1 + O[N+](=O)[O-] (nitric acid) → CCCC(=O)Cc1ccc(C#N)c([N+](=O)[O-])c1 + O (water)	-23.3	-21.7	15.9
CCCC(=O)Cc1ccc(C#N)cc1 + [H][H] (hydrogen) → CCCC(O)Cc1ccc(C#N)cc1	-14.3	-5.7	4.1
CCCC(=O)Cc1ccc(C#N)cc1 + C (methane) → CC(=O)Cc1ccc(C#N)cc1 + CCC (propane)	3.4	1.0	-0.7
CCCC(=O)Cc1ccc(C#N)cc1 + ClCl (chlorine) → CCCC(=O)Cc1ccc(C#N)c(Cl)c1 + Cl (hydrogen chloride)	-27.3	-26.5	19.4